Geometry (calculated, isolated molecules, Å, at the energy minimum)

24
C10H9F3O2
C -1.0727 0.5089 1.2402
F 3.7715 0.2070 -2.5199
C -1.1303 0.6703 2.5697
C 2.5724 0.6380 -2.1058
C -1.3115 -0.7661 0.5907
O 0.3143 1.4447 -0.5482
H -0.5822 2.5651 0.9472
H -1.6232 1.8806 -0.3148
H 1.5378 1.3857 1.1222
H -1.3794 -0.1513 3.2241
F 1.6741 -0.2858 -2.4796
H 3.5238 0.7396 -0.1267
O -1.6774 -1.8169 1.3812
C -0.7813 1.6780 0.3433
H -1.6038 -3.2124 -1.5741
H -0.9434 1.6379 3.0129
C 1.5005 1.2381 0.0493
F 2.2915 1.7454 -2.8072
C -1.2271 -1.1682 -0.7096
H -2.1194 -3.8063 1.0424
H -0.9242 -0.5574 -1.5411
C 2.5845 0.8718 -0.6355
C -1.8276 -2.8906 0.5631
C -1.5670 -2.5559 -0.7238

Structure: C=C(CO/C=C\C(F)(F)F)c1ccco1

23
C8H10F2O3
C 1.7620 -0.5404 -1.2729
H 4.0712 -0.9900 -3.4502
F -2.3205 0.7077 4.5024
C 3.6369 -1.2010 -2.4803
H -1.0987 -0.4854 2.4116
H -3.7575 0.9281 3.1436
H 0.7184 1.1181 -3.1251
O -1.3856 0.9163 0.0405
C 0.5213 0.2718 -1.2188
H 3.4019 -2.2574 -2.3841
O 2.1189 -1.2443 -0.3567
H -3.0184 1.5110 1.0338
C -1.9462 0.1647 2.2574
H -0.4929 -0.9375 0.2198
F -3.4340 -0.9640 3.6669
C 0.1288 1.0539 -2.2243
H 0.4164 0.4031 0.9102
O 2.4382 -0.4189 -2.4202
C -2.9227 0.2632 3.3621
H -0.7796 1.6308 -2.1485
H 4.3154 -0.9120 -1.6824
C -2.1527 0.8717 1.1434
C -0.2205 0.1105 0.0718

Structure: C=C(CO/C=C/C(F)F)C(=O)OC

23
C8H10F2O3
C 0.1557 -1.4223 -1.8022
F -1.0928 3.4018 2.7940
O -0.9463 -1.6316 -2.5300
F 0.7417 3.3939 3.9733
C 0.0515 1.3764 3.0231
O 1.0998 0.9328 0.9617
H -0.0181 -2.4854 -4.1800
C 0.1539 2.8463 2.8728
H 1.6050 -1.0083 0.4522
C -0.8293 -2.6911 -3.4873
H -0.6376 -3.6343 -2.9829
O 1.1740 -2.0626 -1.9281
H 2.0770 0.2574 -0.6680
C 1.2735 -0.0791 -0.0166
C 0.4889 0.5222 2.0987
C -1.1028 0.3807 -0.6717
H 0.3892 -0.5505 2.2199
H -0.4031 0.9961 3.9245
H -1.9661 0.1579 -1.2788
C 0.0221 -0.3213 -0.8156
H -1.7809 -2.7181 -4.0044
H -1.1699 1.1815 0.0497
H 0.7146 3.1577 1.9957

Structure: C=C(CO/C=C\C(F)F)C(=O)OC

25
C8H13F2NO
O 0.7611 -0.5593 0.5830
H 0.4137 0.1156 -3.8454
H -0.1770 1.7893 -3.8067
H -1.3274 0.4492 -3.7775
H 1.5373 -0.5728 4.4088
H 0.7335 2.5968 -1.9141
H -1.3311 -2.3570 -1.3896
C 0.9498 -0.5579 1.9111
F 0.1084 0.7119 4.9276
N -0.3304 0.8179 -1.9854
F -0.1638 -1.4459 4.9604
C 0.0343 -0.4046 2.8727
C 0.7671 1.6115 -1.4540
C -0.6298 -0.3835 -1.3498
H -1.0638 -1.5986 -3.0496
H 1.7436 1.1585 -1.6589
H -0.9658 0.5753 0.5447
H 0.6710 1.7345 -0.3801
H -1.0186 -0.2576 2.6876
H -1.2024 -1.1846 0.5376
C -1.0254 -1.5053 -1.9767
C -0.3519 0.7841 -3.4308
C -0.5900 -0.3712 0.1482
H 1.9946 -0.7073 2.1511
C 0.4632 -0.4390 4.2859

Structure: C=C(CO/C=C/C(F)F)N(C)C

25
C8H13F2NO
H 3.0232 -0.7276 0.0245
N -0.0800 -1.4771 -1.0814
H 1.6632 -1.0508 1.7486
H 1.6293 1.2465 1.2907
H -2.1331 -1.5613 -1.3450
H -0.7009 -1.8112 -3.0275
F -2.1430 3.0220 0.3766
O -0.0597 0.0841 1.6007
C -0.1252 2.4235 1.3934
C -1.5999 2.4822 1.5095
C 0.7132 -1.0596 1.2139
C 2.2391 -0.8969 -0.6971
C 0.9836 -1.1224 -0.2638
H -1.6363 -1.2167 0.3089
H 1.0153 -2.1097 -2.7400
F -1.9678 3.3070 2.5311
H -1.5485 0.0569 -0.9134
H 0.4193 -0.4438 -2.8657
C 0.5532 1.2761 1.4119
H 0.1299 -1.9150 1.5466
H 0.4055 3.3562 1.2808
H 2.5165 -0.9063 -1.7382
C -1.4164 -1.0166 -0.7343
C 0.1812 -1.4520 -2.5036
H -2.0617 1.5124 1.6729

Structure: C=C(CO/C=C\C(F)F)N(C)C

23
C8H10F2O3
H -2.3747 -0.5176 -0.5661
F -0.4780 -3.4119 2.0643
H 0.9129 3.1943 -2.0870
H 0.1996 0.0636 2.9116
H -1.1076 -1.7961 3.0416
H 2.5684 2.8819 -1.2996
F -2.1285 -2.1732 1.3739
C 0.4978 -0.1699 1.8973
C -0.9205 -2.1248 2.0202
C -0.6440 0.1212 -1.5839
H 1.8352 -0.3727 -0.2305
H -2.6594 0.8200 -1.6809
H 2.8645 1.0191 0.1316
C 1.5362 2.6007 -1.4364
O 0.1754 -0.5884 -2.1023
C -2.1192 -0.1126 -1.5452
O 1.3540 0.7629 1.4483
C 0.0266 -1.2609 1.2869
C 1.8390 0.6612 0.1066
H 0.2741 -1.5613 0.2794
O -0.3137 1.2578 -0.9120
C 1.0489 1.5395 -0.8081
H -2.3867 -0.8329 -2.3099

Structure: C=C(CO/C=C/C(F)F)OC(C)=O